Conformers (calculated, isolated molecules, atoms numbered as in the SMILES, hydrogens last, ±0.4 kJ/mol):

**C=CN1CCC(C2CC2)CC1**

conformer: shape, ΔE (kJ/mol)
- 1: C1-C2-N3-C4 -8°; C5-C6-C7-C8 -155°, 0.0
- 2: C1-C2-N3-C4 -7°; C5-C6-C7-C8 154°, 6.0
- 3: C1-C2-N3-C4 -144°; C5-C6-C7-C8 -44°, 6.7
- 4: C1-C2-N3-C4 -11°; C5-C6-C7-C8 -46°, 10.9
- 5: C1-C2-N3-C4 -156°; C5-C6-C7-C8 86°, 24.0

**Sc1cccc(-c2ccccc2)c1Cl**

- 1: H15-S1-C2-C3 177°; C5-C6-C7-C8 -120°, 0.0
- 2: H15-S1-C2-C3 -179°; C5-C6-C7-C8 92°, 2.2

**C#CC/C=C/c1cccc(-c2ccc(F)cc2)c1**

- 1: C2-C3-C4-C5 0°; C4-C5-C6-C7 10°; C9-C10-C11-C12 39°, 0.0
- 2: C2-C3-C4-C5 -1°; C4-C5-C6-C7 165°; C9-C10-C11-C12 140°, 0.0
- 3: C2-C3-C4-C5 -1°; C4-C5-C6-C7 166°; C9-C10-C11-C12 40°, 0.1
- 4: C2-C3-C4-C5 125°; C4-C5-C6-C7 -175°; C9-C10-C11-C12 39°, 2.3
- 5: C2-C3-C4-C5 124°; C4-C5-C6-C7 -165°; C9-C10-C11-C12 -39°, 2.5